Electron affinities of radicals, computed (isolated molecules, 298.15 K, ±0.02 eV):

radical: anion; electron affinity (eV)
- CCC(C)(C)[NH]: CCC(C)(C)[NH-]; 0.880
- [CH2]C(=O)NCON=O: [CH2-]C(=O)NCON=O; 2.023
- CC(=O)[N]CON=O: CC(=O)[N-]CON=O; 3.224